Effects of one substituent (calculated, isolated molecules, 298.15 K, ±0.02 eV):

**Bond dissociation enthalpy**

substituent,molecule,product,bond dissociation enthalpy (eV)
methoxycarbonyl,COC(=O)COC(=O)C(O)C1CC1,COC(=O)[CH]OC(=O)C(O)C1CC1 + [H],4.167
hydroxymethyl,O=C(OCCO)C(O)C1CC1,O=C(O[CH]CO)C(O)C1CC1 + [H],4.314
H,COC(=O)C(O)C1CC1,[CH2]OC(=O)C(O)C1CC1 + [H],4.335
trifluoromethyl,O=C(OCC(F)(F)F)C(O)C1CC1,O=C(O[CH]C(F)(F)F)C(O)C1CC1 + [H],4.343
bromo,O=C(OCBr)C(O)C1CC1,O=C(O[CH]Br)C(O)C1CC1 + [H],4.303

**Deprotonation enthalpy**

substituent,molecule,product,deprotonation enthalpy (eV)
propynyl,CC#CCC(=O)N(C)CC1CCC1,CC#C[CH-]C(=O)N(C)CC1CCC1,15.696
H,CC(=O)N(C)CC1CCC1,[CH2-]C(=O)N(C)CC1CCC1,16.269
methylsulfonyl,CN(CC1CCC1)C(=O)CS(C)(=O)=O,CN(CC1CCC1)C(=O)[CH-]S(C)(=O)=O,15.101
2-thienyl,CN(CC1CCC1)C(=O)Cc1cccs1,CN(CC1CCC1)C(=O)[CH-]c1cccs1,15.443
4-methoxyphenyl,COc1ccc(CC(=O)N(C)CC2CCC2)cc1,COc1ccc([CH-]C(=O)N(C)CC2CCC2)cc1,15.588